**Computed isomers of C9H8ClNOS (isolated molecules, 298.15 K, from a machine-learned potential, ±1 kJ/mol)**

| isomer | relative enthalpy (kJ/mol) |
| --- | --- |
| O=C(Cc1ccc(Cl)cc1)/N=C/S | 1.3 |
| O=C(Cc1ccc(Cl)cc1)/N=C\S | 0.0 |